Relaxed molecules, calculated positions (Å). Atoms in the order of the SMILES, hydrogens last

atom x y z
C1 3.181 2.961 -0.363
C2 2.220 2.558 0.464
O3 1.984 3.195 1.643
C4 1.264 1.454 0.142
O5 1.091 0.692 1.332
C6 0.184 -0.313 1.279
C7 -0.535 -0.713 0.224
P8 -1.686 -2.091 0.426
C9 -1.148 -3.150 -0.978
C10 -3.179 -1.354 -0.353
H11 3.807 3.804 -0.115
H12 3.332 2.451 -1.301
H13 1.480 2.595 2.201
H14 1.652 0.829 -0.663
H15 0.294 1.864 -0.156
H16 0.099 -0.798 2.242
H17 -0.438 -0.226 -0.741
H18 -1.869 -3.956 -1.113
H19 -1.072 -2.587 -1.909
H20 -0.181 -3.594 -0.749
H21 -3.942 -2.124 -0.471
H22 -2.958 -0.927 -1.332
H23 -3.580 -0.574 0.292

SMILES: C=C(O)CO/C=C/P(C)C


atom x y z
O1 -0.623 0.798 -1.701
P2 -0.539 1.361 -0.360
O3 -1.590 2.481 -0.060
O4 0.807 2.083 0.035
O5 -0.768 0.277 0.777
C6 -0.648 -1.108 0.440
C7 0.816 -1.489 0.316
O8 1.507 -0.707 -0.593
Cl9 0.847 -3.231 -0.130
H10 -1.375 3.027 0.701
H11 1.551 1.473 -0.059
H12 -1.164 -1.310 -0.497
H13 -1.111 -1.668 1.246
H14 1.337 -1.413 1.265
H15 0.955 -0.575 -1.381

SMILES: O=P(O)(O)OC[C@H](O)Cl


atom x y z
N1 -2.920 1.803 -3.284
C2 -1.883 1.798 -2.771
C3 -0.587 1.725 -2.101
C4 -0.607 0.730 -0.929
N5 -0.992 -0.573 -1.435
C6 -1.532 1.246 0.113
N7 -2.246 1.642 0.932
C8 0.814 0.654 -0.338
C9 0.944 -0.359 0.764
C10 1.384 -1.653 0.500
C11 1.466 -2.567 1.544
N12 1.142 -2.282 2.806
C13 0.720 -1.039 3.053
C14 0.607 -0.052 2.081
H15 0.157 1.381 -2.819
H16 -0.308 2.718 -1.750
H17 -0.995 -1.256 -0.687
H18 -1.926 -0.543 -1.828
H19 1.091 1.644 0.026
H20 1.479 0.389 -1.161
H21 1.664 -1.946 -0.503
H22 1.810 -3.576 1.356
H23 0.463 -0.820 4.080
H24 0.256 0.934 2.351

SMILES: N#CC[C@](N)(C#N)Cc1ccncc1


atom x y z
F1 -1.190 -1.109 1.962
C2 -1.343 -1.258 0.616
F3 -0.697 -2.405 0.274
C4 -0.752 -0.085 -0.115
C5 0.728 0.104 0.181
C6 1.317 1.317 -0.503
Br7 1.297 1.145 -2.445
H8 -2.404 -1.405 0.420
H9 -1.318 0.804 0.172
H10 -0.911 -0.243 -1.182
H11 1.283 -0.787 -0.110
H12 0.868 0.238 1.256
H13 0.761 2.225 -0.286
H14 2.360 1.458 -0.241

SMILES: FC(F)CCCBr


atom x y z
C1 1.205 1.736 2.807
C2 1.301 0.950 1.500
B3 0.042 1.035 0.577
C4 -0.364 -0.041 -0.455
C5 0.348 -1.239 -0.631
C6 -0.029 -2.183 -1.575
C7 -1.145 -1.918 -2.352
F8 -1.519 -2.826 -3.265
C9 -1.888 -0.760 -2.224
C10 -1.485 0.170 -1.274
H11 0.445 1.311 3.464
H12 2.148 1.735 3.353
H13 0.927 2.771 2.616
H14 2.108 1.378 0.885
H15 1.614 -0.079 1.691
H16 -0.640 2.020 0.627
H17 1.218 -1.438 -0.017
H18 0.514 -3.106 -1.716
H19 -2.750 -0.602 -2.855
H20 -2.050 1.086 -1.158

SMILES: CCBc1ccc(F)cc1


atom x y z
C1 -0.086 -2.226 1.252
C2 -0.046 -1.398 0.200
C3 0.282 0.038 0.374
C4 -0.259 0.999 -0.488
C5 0.025 2.347 -0.326
C6 0.871 2.728 0.703
N7 1.180 4.151 0.878
O8 0.685 4.941 0.087
O9 1.916 4.460 1.804
C10 1.442 1.804 1.565
C11 1.146 0.463 1.390
C12 -0.342 -1.840 -1.189
C13 -1.048 -3.129 -1.479
C14 -1.769 -1.829 -1.688
H15 0.070 -1.867 2.258
H16 -0.292 -3.279 1.128
H17 -0.921 0.688 -1.283
H18 -0.396 3.097 -0.978
H19 2.111 2.142 2.341
H20 1.610 -0.270 2.036
H21 0.396 -1.532 -1.918
H22 -1.362 -3.740 -0.647
H23 -0.732 -3.680 -2.352
H24 -1.951 -1.498 -2.700
H25 -2.532 -1.568 -0.970

SMILES: C=C(c1ccc([N+](=O)[O-])cc1)C1CC1


atom x y z
C1 -0.806 -2.348 -2.073
O2 -0.407 -2.481 -0.721
O3 0.952 -1.956 -0.681
C4 0.986 -1.154 0.460
C5 0.174 0.113 0.307
O6 -0.284 0.550 -0.709
O7 0.049 0.711 1.513
C8 -0.513 2.007 1.461
C9 0.467 3.021 0.922
O10 1.586 2.750 0.578
H11 -0.138 -2.910 -2.724
H12 -1.803 -2.783 -2.107
H13 -0.833 -1.299 -2.362
H14 2.030 -0.872 0.595
H15 0.652 -1.699 1.344
H16 -0.778 2.276 2.483
H17 -1.413 2.027 0.845
H18 0.076 4.052 0.871

SMILES: COOCC(=O)OCC=O


atom x y z
Cl1 -5.011 0.260 1.454
C2 -3.268 0.475 1.142
C3 -2.605 -0.867 0.873
C4 -1.179 -0.684 0.611
C5 -0.004 -0.488 0.406
C6 1.400 -0.263 0.109
C7 1.980 -0.802 -1.224
C8 2.854 0.468 -1.297
C9 1.858 1.151 -0.336
H10 -2.841 0.955 2.017
H11 -3.174 1.137 0.286
H12 -2.751 -1.521 1.733
H13 -3.089 -1.343 0.020
H14 2.017 -0.602 0.942
H15 1.210 -0.799 -1.993
H16 2.469 -1.773 -1.201
H17 3.819 0.309 -0.819
H18 3.010 0.921 -2.272
H19 2.244 1.816 0.431
H20 1.059 1.648 -0.883

SMILES: ClCCC#CC1CCC1